**Calculated enthalpies of isomers (isolated molecules, 298.15 K)**

C14H24N2O2 (±0.3 kcal/mol):

isomer	relative enthalpy (kcal/mol)
NC(=O)[C@@H]1CCN[C@H](CC(=O)C2CCCCC2)C1	0.0
NC(=O)[C@@H]1CCN[C@@H](CC(=O)C2CCCCC2)C1	2.8

C20H37N3O (±1 kcal/mol):

isomer	relative enthalpy (kcal/mol)
CC(=O)N[C@@]12CCCC[C@@H]1CC[C@@H](CN[C@H]1NC[C@H]1C(C)(C)C)C2	0.0
C[C@@H]([C@@H]1CCCC[C@H](C(N)=O)C1)[C@@H]1CC[C@H]2C[C@H](NN)CC[C@H]2C1	1.0
CO[C@@H]1CC[C@@H]2[C@@H](C1)[C@H](N)NC[C@H]2[C@H](C)N1CCC[C@@H]2CCC[C@H]21	12.3
O[C@@H]1CCCC[C@@H]2[C@H](CN3CCCNC3)CCC[C@@H]3CCCN[C@@]312	22.5
CN(C)[C@@]1(/N=C/[C@@H]2CCCNCC2)C[C@H]2CCC[C@@H](CCO)[C@H]2C1	27.9

C7H14OS (±0.19 kcal/mol):

isomer	relative enthalpy (kcal/mol)
COC[C@@H]1CC[C@@H](S)C1	0.0
COC[C@@H]1CC[C@H](S)C1	0.1

C10H18BNO4 (±0.3 kcal/mol):

isomer	relative enthalpy (kcal/mol)
O=C(O)N1CCC[C@@H]2CCCC[C@@]21B(O)O	0.0
O=C(O)N1CCC[C@@H]2CCCC[C@]21B(O)O	4.3

C4H8N4O2S (±0.5 kcal/mol):

isomer	relative enthalpy (kcal/mol)
Cc1nc(N)[nH]c1S(N)(=O)=O	0.0
CCc1[nH]nnc1S(N)(=O)=O	29.0
NC[C@@H](O)c1nnc(NO)s1	57.8
CO[C@@H](CNO)c1nnsn1	73.3

C10H13NO3 (±0.2 kcal/mol):

isomer	relative enthalpy (kcal/mol)
C=C[C@@H](OC/C=C/CC#N)OC(C)=O	0.0
C=C[C@@H](OC/C=C\CC#N)OC(C)=O	2.2